Proton affinities of O=NCCO (computed, gas phase, 298.15 K, machine-learned potential, ±0.017 eV):

ion formed: atom, proton affinity (eV)
O=NCC[OH2+]: O, 7.983